Conformers (computed, isolated molecules, atoms numbered as in the SMILES, hydrogens last, from a machine-learned potential, ±0.4 kJ/mol)

CCO[C@H]1COCO[C@H]2C[C@@H](NO)C[C@@H]2C1

conformer: shape, energy above the lowest (kJ/mol)
1: C1-C2-O3-C4 -180°; C2-O3-C4-C5 154°; C10-C11-N12-O13 173°; C11-N12-O13-H32 124°, 0.00
2: C1-C2-O3-C4 171°; C2-O3-C4-C5 66°; C10-C11-N12-O13 -168°; C11-N12-O13-H32 -125°, 1.43
3: C1-C2-O3-C4 -176°; C2-O3-C4-C5 157°; C10-C11-N12-O13 73°; C11-N12-O13-H32 -124°, 2.57
4: C1-C2-O3-C4 -84°; C2-O3-C4-C5 150°; C10-C11-N12-O13 173°; C11-N12-O13-H32 124°, 4.15
5: C1-C2-O3-C4 83°; C2-O3-C4-C5 93°; C10-C11-N12-O13 174°; C11-N12-O13-H32 125°, 8.35

ON[C@]1(/C=N/c2cnsn2)CCNC[C@@H]1CCCc1ccccn1

1: H25-O1-N2-C3 125°; O1-N2-C3-C4 67°; N2-C3-C4-N5 7°; C4-N5-C6-C7 -155°; C14-C15-C16-C17 175°; N2 on C3 axial; C4 on C3 equatorial; C16 on C15 equatorial, 0.00
2: H25-O1-N2-C3 62°; O1-N2-C3-C4 -54°; N2-C3-C4-N5 -7°; C4-N5-C6-C7 160°; C14-C15-C16-C17 78°; N2 on C3 axial; C4 on C3 equatorial; C16 on C15 equatorial; hydrogen bond O1-H···N5 2.05 Å, 6.41
3: H25-O1-N2-C3 -63°; O1-N2-C3-C4 62°; N2-C3-C4-N5 -4°; C4-N5-C6-C7 164°; C14-C15-C16-C17 62°; N2 on C3 axial; C4 on C3 equatorial; C16 on C15 equatorial; hydrogen bond O1-H···N5 2.06 Å, 6.61
4: H25-O1-N2-C3 128°; O1-N2-C3-C4 164°; N2-C3-C4-N5 -28°; C4-N5-C6-C7 155°; C14-C15-C16-C17 174°; N2 on C3 axial; C4 on C3 equatorial; C16 on C15 equatorial, 10.95
5: H25-O1-N2-C3 127°; O1-N2-C3-C4 163°; N2-C3-C4-N5 -27°; C4-N5-C6-C7 154°; C14-C15-C16-C17 174°; N2 on C3 axial; C4 on C3 equatorial; C16 on C15 equatorial, 11.03

ON[C@]1(/C=N\c2cnsn2)CCNC[C@H]1CCCc1ccccn1

1: H25-O1-N2-C3 111°; O1-N2-C3-C4 -56°; N2-C3-C4-N5 -37°; C4-N5-C6-C7 -96°; C14-C15-C16-C17 -67°; N2 on C3 equatorial; C4 on C3 axial; C16 on C15 equatorial; hydrogen bond O1-H···N10 1.96 Å, 0.00
2: H25-O1-N2-C3 -125°; O1-N2-C3-C4 -40°; N2-C3-C4-N5 -30°; C4-N5-C6-C7 133°; C14-C15-C16-C17 -128°; N2 on C3 equatorial; C4 on C3 axial; C16 on C15 equatorial; hydrogen bond N2-H···N10 2.22 Å, 6.41
3: H25-O1-N2-C3 111°; O1-N2-C3-C4 -54°; N2-C3-C4-N5 -38°; C4-N5-C6-C7 -97°; C14-C15-C16-C17 -58°; hydrogen bond O1-H···N10 1.96 Å, 13.97
4: H25-O1-N2-C3 -125°; O1-N2-C3-C4 -180°; N2-C3-C4-N5 -8°; C4-N5-C6-C7 -103°; C14-C15-C16-C17 -171°, 25.22